Acidities of CN(C)CNC(=O)NCO, calculated (gas phase, 298.15 K, ±0.5 kcal/mol):

{"ion_formed": "CN(C)C[N-]C(=O)NCO", "atom": "N", "deprotonation_enthalpy_kcal_per_mol": 354.6}
{"ion_formed": "CN(C)CNC(=O)NC[O-]", "atom": "O", "deprotonation_enthalpy_kcal_per_mol": 355.5}
{"ion_formed": "CN(C)CNC(=O)[N-]CO", "atom": "N", "deprotonation_enthalpy_kcal_per_mol": 355.9}